**Calculated reaction enthalpies from bond strengths (gas phase, 298.15 K, bond dissociation enthalpies in kcal/mol, from a machine-learned potential, ±0.5 kcal/mol)**

OCc1cccc(NCBr)c1 + S (hydrogen sulfide) -> SCBr + Nc1cccc(CO)c1: ΔH 4.1 kcal/mol
  broken: C-N in OCc1cccc(NCBr)c1 76.5, S-H in S (hydrogen sulfide) 90.9
  formed: C-S in SCBr 72.3, N-H in Nc1cccc(CO)c1 91.0